Tautomers (calculated, isolated molecules, 298.15 K, ±1.9 kJ/mol)

tautomer A	tautomer B	ΔH (A to B) (kJ/mol)	ΔG (A to B) (kJ/mol)
OCc1ncc(C2CC2)[nH]1	OCc1nc(C2CC2)c[nH]1	-6.0	-5.3
OCc1ncc(Cc2ccccc2)[nH]1	OCc1nc(Cc2ccccc2)c[nH]1	-1.5	-1.8
OCc1ncc(F)[nH]1	OCc1nc(F)c[nH]1	-19.8	-20.2